Geometry (computed, gas phase, Å, at the energy minimum):

27
C8H15NO3
H -0.9111 2.3803 -3.6847
H -0.6749 -1.5536 2.9710
C -1.0681 1.3598 -3.3561
N 0.8044 -1.5505 -0.0288
H -0.9099 0.6621 -4.1742
H -1.3691 0.5824 2.6520
C -0.3436 0.4448 2.3013
H 1.3509 1.7713 -0.4162
C 1.0892 0.9161 0.2040
O -0.9445 -0.9308 -2.1007
O 1.2979 -1.3358 2.5797
H -0.5052 -2.7548 1.0024
C -0.0474 -1.0572 2.2278
H -1.0473 1.0989 0.3669
H -2.0744 1.2297 -2.9672
H 1.8722 -0.3539 -1.3126
H 0.3107 0.8486 3.0749
H 0.7719 -2.2955 -0.7098
C -0.1525 -0.0849 -1.7695
O -0.1030 1.1361 -2.3203
C -0.1713 1.2402 1.0074
H -0.1643 2.3013 1.2593
C 0.9485 -0.2874 -0.7293
H 1.7354 -1.5397 1.7403
C -0.3509 -1.6859 0.8639
H -1.2714 -1.2716 0.4427
H 1.9280 0.7301 0.8758

Structure: COC(=O)[C@H]1CCC[C@H](O)CN1

27
C8H15NO3
C -2.4341 -0.1410 0.5361
H 0.3583 -1.7026 0.9124
C -2.2632 1.2688 -0.0157
H 4.2100 -1.1726 -1.2184
H -1.1068 0.1291 2.2417
N -0.1039 -0.8529 0.6270
C 0.2495 1.5855 0.2668
H -0.0789 2.0405 1.2033
H 1.4331 0.3142 1.5182
O -2.5764 -1.0839 -0.5116
H -3.3634 -0.1767 1.1077
H -1.5867 -1.5369 1.9056
C -0.9298 1.5508 -0.7057
C 3.3519 -1.8389 -1.1968
H 2.9058 -1.8781 -2.1869
H 1.0432 2.2175 -0.1284
C -1.2898 -0.5969 1.4422
C 0.8764 0.2294 0.5730
H -1.6703 -1.2967 -0.7708
H -1.0005 2.5241 -1.1922
H -0.7465 0.8262 -1.5009
C 1.9023 -0.1513 -0.4829
O 2.2602 0.5322 -1.4053
H 3.6421 -2.8294 -0.8666
H -3.0820 1.4361 -0.7166
O 2.3905 -1.3798 -0.2394
H -2.3908 1.9835 0.8041

Structure: COC(=O)[C@H]1CCC[C@@H](O)CN1

19
C6H9BO3
H 1.7303 2.9840 -0.2909
H 2.1707 -0.0788 -1.4847
H -2.9820 1.3220 2.7466
H 0.3073 -2.9420 -0.3145
H -0.2211 -1.6906 1.7215
C -0.3507 0.4539 -1.0412
C -1.3077 0.0873 1.8483
C -2.2020 0.7407 2.3219
H 0.7201 -0.2365 1.4317
H -1.1999 1.0714 -0.7491
H -1.4490 -1.2970 -0.4135
O 0.8709 2.5595 -0.3453
C -0.4486 -0.8686 -0.2800
B 0.9803 1.2924 -0.8360
C 0.4869 -1.9458 -0.7574
O 1.3846 -1.8047 -1.5572
H -0.4640 0.2435 -2.1086
C -0.2460 -0.7097 1.2413
O 2.2197 0.8190 -1.1330

Structure: C#CC[C@H](C=O)CB(O)O

13
C5H6O2
C 1.7196 0.7278 -0.4443
H -0.5434 -1.0869 -1.8163
C -0.5813 -0.2504 0.1178
C -1.1137 -0.3837 1.4861
O -0.8682 0.3945 2.3807
H 2.4152 1.5239 -0.2153
H -0.0146 1.8479 0.2889
O 0.7908 1.0166 -1.4913
C -0.9054 -1.1654 -0.8018
H 2.1167 -0.2791 -0.4557
H -1.5409 -2.0004 -0.5392
C 0.2936 0.9124 -0.1605
H -1.7683 -1.2572 1.6510

Structure: C=C(C=O)[C@H]1CO1

16
C6H7NO2
H 0.3975 2.3190 -1.0784
H 1.0874 -2.6273 1.3294
O -1.1201 0.9242 -0.5354
C 2.3195 0.1172 0.1131
C -2.4065 0.3600 -0.3370
O 1.2894 2.0166 -0.8779
C -0.0610 0.1925 -0.1055
H -1.0417 -1.5715 0.6625
H 3.2876 0.5781 -0.0315
C -0.1092 -1.0575 0.4891
H -2.5044 -0.5798 -0.8806
C 1.0959 -1.6507 0.8641
N 2.2889 -1.0906 0.6887
H -3.1145 1.0834 -0.7252
H -2.5946 0.1925 0.7235
C 1.1858 0.7940 -0.2989

Structure: COc1ccncc1O

36
C13H13N5O3S2
H -2.9853 4.0915 -1.8847
C 1.2906 -1.3759 -1.3315
C -0.6631 -1.2517 1.4560
H -0.9897 -1.2775 0.4121
C 0.9476 -3.6281 -1.4534
C 1.1351 -2.5187 -0.5883
H -0.7935 2.1924 1.8491
C 1.1085 1.3120 1.5321
H 3.6381 1.1453 3.5009
O -0.8564 0.1086 3.4656
O 0.7402 -1.4148 1.5412
H -2.2403 1.3821 -4.8633
S 3.4538 1.4593 1.0569
H 2.2134 -2.7398 1.2475
N 0.9625 -3.3867 -2.7507
H -1.1650 -2.0511 2.0110
N 1.9042 1.4871 0.5028
C -2.1568 1.7301 -3.8509
C 1.1862 -2.5967 0.9127
C -0.3872 1.2897 1.3848
S 1.2008 -1.7755 -2.9782
O -2.7805 2.9176 -3.5833
H -0.9907 0.3233 -2.6647
N -0.7319 1.2493 -0.0346
H 0.6002 -3.4564 1.2573
H 0.7909 -4.6463 -1.1221
N -1.4398 2.2239 -0.3670
C -2.5650 3.1851 -2.2788
C 2.9589 1.2328 2.6675
C -1.5495 1.2377 -2.7495
C -1.0524 0.0765 2.0745
N 1.6590 1.1779 2.7813
H 0.0831 0.2696 3.6270
H -2.1268 0.1927 1.9144
C -1.8185 2.1977 -1.7147
H 1.4195 -0.3630 -0.9788

Structure: O[C@H](COCc1cnsc1)[C@H](/N=N/c1ccoc1)c1ncsn1